## Bond strengths (computed, isolated molecules, 298.15 K, ±0.6 kcal/mol)

### COc1ccc2nc(C=O)[nH]c2c1

bond  radicals formed                                    bond dissociation enthalpy (kcal/mol)
C-O   methyl radical ([CH3]) + [O]c1ccc2nc(C=O)[nH]c2c1  63.1
C-H   COc1ccc2nc([C]=O)[nH]c2c1 + hydrogen atom ([H])    94.5
C-H   [CH2]Oc1ccc2nc(C=O)[nH]c2c1 + hydrogen atom ([H])  97.8
N-H   COc1ccc2c(c1)[N]C(C=O)=N2 + hydrogen atom ([H])    99.7
C-O   methoxy radical (C[O]) + O=Cc1nc2cc[c]cc2[nH]1     102.3
C-C   COc1ccc2n[c][nH]c2c1 + formyl radical ([CH]=O)     104.8
C-H   COc1[c]cc2nc(C=O)[nH]c2c1 + hydrogen atom ([H])    113.6
C-H   COc1[c]c2[nH]c(C=O)nc2cc1 + hydrogen atom ([H])    114.2
C-H   COc1c[c]c2nc(C=O)[nH]c2c1 + hydrogen atom ([H])    114.8

### COc1ccc2nc(CN)[nH]c2c1

bond  radicals formed                                    bond dissociation enthalpy (kcal/mol)
C-O   methyl radical ([CH3]) + NCc1nc2ccc([O])cc2[nH]1   60.5
C-N   [CH2]c1nc2ccc(OC)cc2[nH]1 + amino radical ([NH2])  74.7
C-H   COc1ccc2nc([CH]N)[nH]c2c1 + hydrogen atom ([H])    83.6
N-H   COc1ccc2c(c1)[N]C(CN)=N2 + hydrogen atom ([H])     94.4
C-H   [CH2]Oc1ccc2nc(CN)[nH]c2c1 + hydrogen atom ([H])   97.1
N-H   COc1ccc2nc(C[NH])[nH]c2c1 + hydrogen atom ([H])    99.9
C-O   methoxy radical (C[O]) + NCc1nc2cc[c]cc2[nH]1      101.1
C-C   COc1ccc2n[c][nH]c2c1 + [CH2]N                      103.3
C-H   COc1[c]cc2nc(CN)[nH]c2c1 + hydrogen atom ([H])     113.0
C-H   COc1[c]c2[nH]c(CN)nc2cc1 + hydrogen atom ([H])     113.5
C-H   COc1c[c]c2nc(CN)[nH]c2c1 + hydrogen atom ([H])     114.3

### COc1ccc2nc(Cc3ccccc3)[nH]c2c1

bond  radicals formed                                          bond dissociation enthalpy (kcal/mol)
C-O   methyl radical ([CH3]) + [O]c1ccc2nc(Cc3ccccc3)[nH]c2c1  60.6
C-H   COc1ccc2nc([CH]c3ccccc3)[nH]c2c1 + hydrogen atom ([H])   82.3
C-C   [CH2]c1nc2ccc(OC)cc2[nH]1 + phenyl radical ([c]1ccccc1)  91.2
N-H   COc1ccc2c(c1)[N]C(Cc1ccccc1)=N2 + hydrogen atom ([H])    93.8
C-H   [CH2]Oc1ccc2nc(Cc3ccccc3)[nH]c2c1 + hydrogen atom ([H])  97.2
C-C   COc1ccc2n[c][nH]c2c1 + benzyl radical ([CH2]c1ccccc1)    97.8
C-O   methoxy radical (C[O]) + [c]1ccc2nc(Cc3ccccc3)[nH]c2c1   101.2
C-H   COc1ccc2nc(Cc3[c]cccc3)[nH]c2c1 + hydrogen atom ([H])    112.6
C-H   COc1ccc2nc(Cc3c[c]ccc3)[nH]c2c1 + hydrogen atom ([H])    112.7
C-H   COc1ccc2nc(Cc3cc[c]cc3)[nH]c2c1 + hydrogen atom ([H])    113.0
C-H   COc1[c]cc2nc(Cc3ccccc3)[nH]c2c1 + hydrogen atom ([H])    113.0
C-H   COc1[c]c2[nH]c(Cc3ccccc3)nc2cc1 + hydrogen atom ([H])    113.5
C-H   COc1c[c]c2nc(Cc3ccccc3)[nH]c2c1 + hydrogen atom ([H])    114.3

### COc1ccc2nc(Cl)[nH]c2c1

bond  radicals formed                                   bond dissociation enthalpy (kcal/mol)
C-O   methyl radical ([CH3]) + [O]c1ccc2nc(Cl)[nH]c2c1  62.0
N-H   COc1ccc2c(c1)[N]C(Cl)=N2 + hydrogen atom ([H])    91.5
C-H   [CH2]Oc1ccc2nc(Cl)[nH]c2c1 + hydrogen atom ([H])  97.4
C-Cl  COc1ccc2n[c][nH]c2c1 + chlorine atom ([Cl])       98.8
C-O   methoxy radical (C[O]) + Clc1nc2cc[c]cc2[nH]1     101.5
C-H   COc1[c]cc2nc(Cl)[nH]c2c1 + hydrogen atom ([H])    113.2
C-H   COc1[c]c2[nH]c(Cl)nc2cc1 + hydrogen atom ([H])    114.0
C-H   COc1c[c]c2nc(Cl)[nH]c2c1 + hydrogen atom ([H])    114.8

### COc1ccc2nc(SC)[nH]c2c1

bond  radicals formed                                   bond dissociation enthalpy (kcal/mol)
C-O   methyl radical ([CH3]) + CSc1nc2ccc([O])cc2[nH]1  60.3
C-S   COc1ccc2nc([S])[nH]c2c1 + methyl radical ([CH3])  64.8
N-H   COc1ccc2c(c1)[N]C(SC)=N2 + hydrogen atom ([H])    88.7
C-S   COc1ccc2n[c][nH]c2c1 + C[S]                       92.0
C-H   [CH2]Sc1nc2ccc(OC)cc2[nH]1 + hydrogen atom ([H])  95.8
C-H   [CH2]Oc1ccc2nc(SC)[nH]c2c1 + hydrogen atom ([H])  97.2
C-O   methoxy radical (C[O]) + CSc1nc2cc[c]cc2[nH]1     101.2
C-H   COc1[c]cc2nc(SC)[nH]c2c1 + hydrogen atom ([H])    113.0
C-H   COc1[c]c2[nH]c(SC)nc2cc1 + hydrogen atom ([H])    113.7
C-H   COc1c[c]c2nc(SC)[nH]c2c1 + hydrogen atom ([H])    114.4

### COc1ccc2nc[nH]c2c1

bond  radicals formed                               bond dissociation enthalpy (kcal/mol)
C-O   methyl radical ([CH3]) + [O]c1ccc2nc[nH]c2c1  61.6
N-H   COc1ccc2c(c1)[N]C=N2 + hydrogen atom ([H])    94.4
C-H   [CH2]Oc1ccc2nc[nH]c2c1 + hydrogen atom ([H])  97.3
C-O   methoxy radical (C[O]) + [c]1ccc2nc[nH]c2c1   101.3
C-H   COc1[c]cc2nc[nH]c2c1 + hydrogen atom ([H])    113.1
C-H   COc1[c]c2[nH]cnc2cc1 + hydrogen atom ([H])    113.6
C-H   COc1c[c]c2nc[nH]c2c1 + hydrogen atom ([H])    114.5
C-H   COc1ccc2n[c][nH]c2c1 + hydrogen atom ([H])    115.8

### COc1nc2ccc(-c3ccccc3)cc2[nH]1

bond  radicals formed                                          bond dissociation enthalpy (kcal/mol)
C-O   methyl radical ([CH3]) + [O]c1nc2ccc(-c3ccccc3)cc2[nH]1  58.0
N-H   COC1=Nc2ccc(-c3ccccc3)cc2[N]1 + hydrogen atom ([H])      92.4
C-H   [CH2]Oc1nc2ccc(-c3ccccc3)cc2[nH]1 + hydrogen atom ([H])  99.7
C-O   methoxy radical (C[O]) + [c]1nc2ccc(-c3ccccc3)cc2[nH]1   111.7
C-H   COc1nc2ccc(-c3[c]cccc3)cc2[nH]1 + hydrogen atom ([H])    112.3
C-H   COc1nc2ccc(-c3c[c]ccc3)cc2[nH]1 + hydrogen atom ([H])    112.4
C-H   COc1nc2c[c]c(-c3ccccc3)cc2[nH]1 + hydrogen atom ([H])    112.8
C-H   COc1nc2ccc(-c3cc[c]cc3)cc2[nH]1 + hydrogen atom ([H])    112.9
C-H   COc1nc2ccc(-c3ccccc3)[c]c2[nH]1 + hydrogen atom ([H])    113.5
C-H   COc1nc2[c]cc(-c3ccccc3)cc2[nH]1 + hydrogen atom ([H])    114.4
C-C   COc1nc2cc[c]cc2[nH]1 + phenyl radical ([c]1ccccc1)       118.4

### COc1nc2ccc(C(C)(C)C)cc2[nH]1

bond  radicals formed                                         bond dissociation enthalpy (kcal/mol)
C-O   methyl radical ([CH3]) + CC(C)(C)c1ccc2nc([O])[nH]c2c1  57.8
C-C   COc1nc2ccc([C](C)C)cc2[nH]1 + methyl radical ([CH3])    75.9
N-H   COC1=Nc2ccc(C(C)(C)C)cc2[N]1 + hydrogen atom ([H])      92.4
C-C   COc1nc2cc[c]cc2[nH]1 + tert-butyl radical (C[C](C)C)    98.4
C-H   [CH2]Oc1nc2ccc(C(C)(C)C)cc2[nH]1 + hydrogen atom ([H])  99.6
C-H   [CH2]C(C)(C)c1ccc2nc(OC)[nH]c2c1 + hydrogen atom ([H])  102.4
C-O   methoxy radical (C[O]) + CC(C)(C)c1ccc2n[c][nH]c2c1     111.3
C-H   COc1nc2c[c]c(C(C)(C)C)cc2[nH]1 + hydrogen atom ([H])    111.6
C-H   COc1nc2ccc(C(C)(C)C)[c]c2[nH]1 + hydrogen atom ([H])    112.2
C-H   COc1nc2[c]cc(C(C)(C)C)cc2[nH]1 + hydrogen atom ([H])    114.1